## Calculated bond dissociation enthalpies (isolated molecules, 298.15 K, some bonds left out, machine-learned potential, ±2 kJ/mol)

### CSCNS(=O)(=O)c1cccc(C2CC2)c1

bond: radicals formed | bond dissociation enthalpy (kJ/mol)
C-S: C[S] + [CH2]NS(=O)(=O)c1cccc(C2CC2)c1 | 289
N-S: CSC[NH] + O=[S](=O)c1cccc(C2CC2)c1 | 309
C-S: [CH3] (methyl radical) + O=S(=O)(NC[S])c1cccc(C2CC2)c1 | 316
C-N: [CH2]SC + [NH]S(=O)(=O)c1cccc(C2CC2)c1 | 345
C-S: CSCN[S](=O)=O + [c]1cccc(C2CC2)c1 | 359
C-H: CS[CH]NS(=O)(=O)c1cccc(C2CC2)c1 + [H] (hydrogen atom) | 387
C-H: [CH2]SCNS(=O)(=O)c1cccc(C2CC2)c1 + [H] (hydrogen atom) | 399
C-H: CSCNS(=O)(=O)c1cccc([C]2CC2)c1 + [H] (hydrogen atom) | 410
N-H: CSC[N]S(=O)(=O)c1cccc(C2CC2)c1 + [H] (hydrogen atom) | 426
C-H: CSCNS(=O)(=O)c1cccc(C2[CH]C2)c1 + [H] (hydrogen atom) | 453
C-H: CSCNS(=O)(=O)c1cc[c]c(C2CC2)c1 + [H] (hydrogen atom) | 471
C-H: CSCNS(=O)(=O)c1c[c]cc(C2CC2)c1 + [H] (hydrogen atom) | 472
C-H: CSCNS(=O)(=O)c1[c]c(C2CC2)ccc1 + [H] (hydrogen atom) | 475
C-C: CSCNS(=O)(=O)c1c[c]ccc1 + [CH]1CC1 | 475
C-H: CSCNS(=O)(=O)c1[c]ccc(C2CC2)c1 + [H] (hydrogen atom) | 480

### C=CCCC(=NO)c1ccc(C)cc1

N-O: C=CCCC(=[N])c1ccc(C)cc1 + [OH] (hydroxyl radical) | 261
C-C: [CH2]C=C (allyl radical) + [CH2]C(=NO)c1ccc(C)cc1 | 263
O-H: C=CCCC(=N[O])c1ccc(C)cc1 + [H] (hydrogen atom) | 350
C-H: C=C[CH]CC(=NO)c1ccc(C)cc1 + [H] (hydrogen atom) | 356
C-H: [CH2]c1ccc(C(CCC=C)=NO)cc1 + [H] (hydrogen atom) | 370
C-H: C=CC[CH]C(=NO)c1ccc(C)cc1 + [H] (hydrogen atom) | 372
C-C: [CH]=C (vinyl radical) + [CH2]CC(=NO)c1ccc(C)cc1 | 422
C-C: C=CCCC(=NO)c1cc[c]cc1 + [CH3] (methyl radical) | 433
C-H: C=[C]CCC(=NO)c1ccc(C)cc1 + [H] (hydrogen atom) | 452
C-C: C=CCC[C]=NO + Cc1cc[c]cc1 | 461
C-H: [CH]=CCCC(=NO)c1ccc(C)cc1 + [H] (hydrogen atom) | 467
C-H: C=CCCC(=NO)c1[c]cc(C)cc1 + [H] (hydrogen atom) | 467
C-H: C=CCCC(=NO)c1c[c]c(C)cc1 + [H] (hydrogen atom) | 470

### CC(=O)OC1CC(N(C)C)CO1

C-N: CC(=O)OC1C[CH]CO1 + C[N]C | 326
C-N: C[N]C1COC(OC(C)=O)C1 + [CH3] (methyl radical) | 329
C-O: CC([O])=O + CN(C)C1C[CH]OC1 | 377
C-H: CC(=O)OC1C[C](N(C)C)CO1 + [H] (hydrogen atom) | 384
C-C: [CH3] (methyl radical) + CN(C)C1COC(O[C]=O)C1 | 387
C-H: [CH2]N(C)C1COC(OC(C)=O)C1 + [H] (hydrogen atom) | 388
C-H: CC(=O)OC1CC(N(C)C)[CH]O1 + [H] (hydrogen atom) | 404
C-O: C[C]=O (acetyl radical) + CN(C)C1COC([O])C1 | 408
C-H: CC(=O)O[C]1CC(N(C)C)CO1 + [H] (hydrogen atom) | 412
C-H: [CH2]C(=O)OC1CC(N(C)C)CO1 + [H] (hydrogen atom) | 412
C-H: CC(=O)OC1[CH]C(N(C)C)CO1 + [H] (hydrogen atom) | 418

### CC(C)(C)C1CC(C(C)(C)C)C(=O)O1

C-C: CC(C)(C)C1C[CH]C(=O)O1 + C[C](C)C (tert-butyl radical) | 342
C-C: C[C](C)C1CC(C(C)(C)C)OC1=O + [CH3] (methyl radical) | 363
C-C: C[C](C)C (tert-butyl radical) + CC(C)(C)C1C[CH]OC1=O | 364
C-C: [CH3] (methyl radical) + C[C](C)C1CC(C(C)(C)C)C(=O)O1 | 368
C-H: CC(C)(C)[C]1CC(C(C)(C)C)OC1=O + [H] (hydrogen atom) | 383
C-H: CC(C)(C)[C]1CC(C(C)(C)C)C(=O)O1 + [H] (hydrogen atom) | 402
C-H: CC(C)(C)C1[CH]C(C(C)(C)C)C(=O)O1 + [H] (hydrogen atom) | 409
C-H: [CH2]C(C)(C)C1CC(C(C)(C)C)C(=O)O1 + [H] (hydrogen atom) | 429
C-H: [CH2]C(C)(C)C1CC(C(C)(C)C)OC1=O + [H] (hydrogen atom) | 429

### OB(O)CN=C=S

C-N: [CH2]B(O)O + [N]=C=S | 293
C-H: OB(O)[CH]N=C=S + [H] (hydrogen atom) | 357
C-B: O[B]O + [CH2]N=C=S | 397
O-H: [O]B(O)CN=C=S + [H] (hydrogen atom) | 490
B-O: [OH] (hydroxyl radical) + O[B]CN=C=S | 627

### Cc1cccc2cc(CO)[nH]c12

C-O: [CH2]c1cc2cccc(C)c2[nH]1 + [OH] (hydroxyl radical) | 327
C-H: Cc1cccc2cc([CH]O)[nH]c12 + [H] (hydrogen atom) | 342
C-H: [CH2]c1cccc2cc(CO)[nH]c12 + [H] (hydrogen atom) | 368
N-H: Cc1cccc2c1[N]C(CO)=C2 + [H] (hydrogen atom) | 371
C-C: [CH3] (methyl radical) + OCc1cc2ccc[c]c2[nH]1 | 434
O-H: Cc1cccc2cc(C[O])[nH]c12 + [H] (hydrogen atom) | 437
C-C: Cc1cccc2c[c][nH]c12 + [CH2]O | 447
C-H: Cc1[c]ccc2cc(CO)[nH]c12 + [H] (hydrogen atom) | 468
C-H: Cc1c[c]cc2cc(CO)[nH]c12 + [H] (hydrogen atom) | 472
C-H: Cc1cc[c]c2cc(CO)[nH]c12 + [H] (hydrogen atom) | 474
C-H: Cc1cccc2[c]c(CO)[nH]c12 + [H] (hydrogen atom) | 501